Calculated conformers (gas phase, atoms numbered as in the SMILES, hydrogens last, from a machine-learned potential, ±0.4 kJ/mol)

CC(=O)C[C@H](O)C(=O)COc1ccccc1:

{"conformer": "1", "shape": "C1-C2-C4-C5 -116°; C2-C4-C5-O6 64°; C4-C5-O6-H23 -129°; C4-C5-C7-O8 125°; C5-C7-C9-O10 -24°; hydrogen bond O6-H···O8 1.97 Å", "delta_e_kj_per_mol": 0.0}
{"conformer": "2", "shape": "C1-C2-C4-C5 161°; C2-C4-C5-O6 65°; C4-C5-O6-H23 -54°; C4-C5-C7-O8 -28°; C5-C7-C9-O10 171°; hydrogen bond O6-H···O3 2.02 Å", "delta_e_kj_per_mol": 5.1}
{"conformer": "3", "shape": "C1-C2-C4-C5 -116°; C2-C4-C5-O6 61°; C4-C5-O6-H23 -134°; C4-C5-C7-O8 131°; C5-C7-C9-O10 -161°; hydrogen bond O6-H···O8 1.98 Å", "delta_e_kj_per_mol": 5.4}
{"conformer": "4", "shape": "C1-C2-C4-C5 -169°; C2-C4-C5-O6 -63°; C4-C5-O6-H23 62°; C4-C5-C7-O8 -39°; C5-C7-C9-O10 175°; hydrogen bond O6-H···O3 2.06 Å", "delta_e_kj_per_mol": 8.4}

COc1ccc([C@H](CS)CC=O)cc1:

{"conformer": "1", "shape": "C1-O2-C3-C4 -1°; C5-C6-C7-C8 -125°; C6-C7-C8-S9 62°; C7-C8-S9-H23 -59°; C6-C7-C10-C11 -71°", "delta_e_kj_per_mol": 0.0}
{"conformer": "2", "shape": "C1-O2-C3-C4 0°; C5-C6-C7-C8 60°; C6-C7-C8-S9 62°; C7-C8-S9-H23 -60°; C6-C7-C10-C11 -60°", "delta_e_kj_per_mol": 2.8}
{"conformer": "3", "shape": "C1-O2-C3-C4 -180°; C5-C6-C7-C8 -115°; C6-C7-C8-S9 64°; C7-C8-S9-H23 -58°; C6-C7-C10-C11 -168°", "delta_e_kj_per_mol": 2.9}
{"conformer": "4", "shape": "C1-O2-C3-C4 180°; C5-C6-C7-C8 63°; C6-C7-C8-S9 64°; C7-C8-S9-H23 71°; C6-C7-C10-C11 -164°", "delta_e_kj_per_mol": 3.4}
{"conformer": "5", "shape": "C1-O2-C3-C4 180°; C5-C6-C7-C8 -106°; C6-C7-C8-S9 -176°; C7-C8-S9-H23 -56°; C6-C7-C10-C11 -148°", "delta_e_kj_per_mol": 3.9}

NC(=O)N1C[C@H]2OCC[C@H]2[C@@H]1[C@H](N)O:

{"conformer": "1", "shape": "H15-N1-C2-O3 -15°; N1-C2-N4-C5 6°; C10-C11-C12-N13 -71°; C11-C12-N13-H27 176°; C11-C12-O14-H29 32°; hydrogen bond O14-H···O3 1.82 Å", "delta_e_kj_per_mol": 0.0}
{"conformer": "2", "shape": "H15-N1-C2-O3 15°; N1-C2-N4-C5 -7°; C10-C11-C12-N13 -68°; C11-C12-N13-H27 173°; C11-C12-O14-H29 29°; hydrogen bond O14-H···O3 1.83 Å", "delta_e_kj_per_mol": 2.7}
{"conformer": "3", "shape": "H15-N1-C2-O3 12°; N1-C2-N4-C5 -167°; C10-C11-C12-N13 -75°; C11-C12-N13-H27 -38°; C11-C12-O14-H29 158°; hydrogen bond N1-H···O14 2.00 Å", "delta_e_kj_per_mol": 11.8}
{"conformer": "4", "shape": "H15-N1-C2-O3 12°; N1-C2-N4-C5 -174°; C10-C11-C12-N13 -68°; C11-C12-N13-H27 -66°; C11-C12-O14-H29 175°; hydrogen bond N1-H···O14 2.06 Å", "delta_e_kj_per_mol": 14.1}

NC(=O)N1C[C@H]2OCC[C@H]2[C@@H]1[C@@H](N)O:

{"conformer": "1", "shape": "H15-N1-C2-O3 -153°; N1-C2-N4-C5 11°; C10-C11-C12-N13 64°; C11-C12-N13-H27 -176°; C11-C12-O14-H29 -17°; hydrogen bond O14-H···O3 1.86 Å", "delta_e_kj_per_mol": 0.0}
{"conformer": "2", "shape": "H15-N1-C2-O3 13°; N1-C2-N4-C5 5°; C10-C11-C12-N13 65°; C11-C12-N13-H27 -175°; C11-C12-O14-H29 -16°; hydrogen bond O14-H···O3 1.83 Å", "delta_e_kj_per_mol": 1.4}
{"conformer": "3", "shape": "H15-N1-C2-O3 14°; N1-C2-N4-C5 -14°; C10-C11-C12-N13 73°; C11-C12-N13-H27 -176°; C11-C12-O14-H29 -27°; hydrogen bond O14-H···O3 1.91 Å", "delta_e_kj_per_mol": 1.5}
{"conformer": "4", "shape": "H15-N1-C2-O3 -15°; N1-C2-N4-C5 14°; C10-C11-C12-N13 -175°; C11-C12-N13-H27 -21°; C11-C12-O14-H29 -100°; hydrogen bond N13-H···O3 2.10 Å", "delta_e_kj_per_mol": 5.9}
{"conformer": "5", "shape": "H15-N1-C2-O3 15°; N1-C2-N4-C5 -2°; C10-C11-C12-N13 -172°; C11-C12-N13-H27 -138°; C11-C12-O14-H29 -114°; hydrogen bond N13-H···O3 2.03 Å", "delta_e_kj_per_mol": 6.6}

CN(/C=C/P(C)C)CC1CC1:

{"conformer": "1", "shape": "C1-N2-C3-C4 7°; C3-C4-P5-C6 132°; C1-N2-C8-C9 68°; N2-C8-C9-C10 -159°", "delta_e_kj_per_mol": 0.0}
{"conformer": "2", "shape": "C1-N2-C3-C4 -8°; C3-C4-P5-C6 127°; C1-N2-C8-C9 -66°; N2-C8-C9-C10 -152°", "delta_e_kj_per_mol": 0.4}
{"conformer": "3", "shape": "C1-N2-C3-C4 -5°; C3-C4-P5-C6 131°; C1-N2-C8-C9 92°; N2-C8-C9-C10 42°", "delta_e_kj_per_mol": 5.5}

CN(/C=C\P(C)C)CC1CC1:

{"conformer": "1", "shape": "C1-N2-C3-C4 -4°; C3-C4-P5-C6 132°; C1-N2-C8-C9 -70°; N2-C8-C9-C10 158°", "delta_e_kj_per_mol": 0.0}
{"conformer": "2", "shape": "C1-N2-C3-C4 -4°; C3-C4-P5-C6 136°; C1-N2-C8-C9 -70°; N2-C8-C9-C10 158°", "delta_e_kj_per_mol": 0.0}
{"conformer": "3", "shape": "C1-N2-C3-C4 5°; C3-C4-P5-C6 130°; C1-N2-C8-C9 69°; N2-C8-C9-C10 83°", "delta_e_kj_per_mol": 0.5}
{"conformer": "4", "shape": "C1-N2-C3-C4 3°; C3-C4-P5-C6 133°; C1-N2-C8-C9 68°; N2-C8-C9-C10 151°", "delta_e_kj_per_mol": 0.6}
{"conformer": "5", "shape": "C1-N2-C3-C4 162°; C3-C4-P5-C6 110°; C1-N2-C8-C9 -73°; N2-C8-C9-C10 87°", "delta_e_kj_per_mol": 0.8}